# Conformers (calculated, gas phase, atoms numbered as in the SMILES, hydrogens last, from a machine-learned potential, ±0.4 kJ/mol)

## CC#C[C@@H](Cl)CCCC(=O)O

conformer	shape	relative energy (kJ/mol)
1	C3-C4-C6-C7 177°; C4-C6-C7-C8 -175°; C6-C7-C8-C9 71°; C7-C8-C9-O10 8°; C8-C9-O11-H22 -179°	0.0
2	C3-C4-C6-C7 62°; C4-C6-C7-C8 177°; C6-C7-C8-C9 -70°; C7-C8-C9-O10 -11°; C8-C9-O11-H22 178°	0.4
3	C3-C4-C6-C7 -73°; C4-C6-C7-C8 56°; C6-C7-C8-C9 61°; C7-C8-C9-O10 13°; C8-C9-O11-H22 -177°	0.8
4	C3-C4-C6-C7 64°; C4-C6-C7-C8 179°; C6-C7-C8-C9 71°; C7-C8-C9-O10 15°; C8-C9-O11-H22 -178°	2.0
5	C3-C4-C6-C7 55°; C4-C6-C7-C8 54°; C6-C7-C8-C9 54°; C7-C8-C9-O10 -101°; C8-C9-O11-H22 -178°	2.5

## COCCN(C=O)CO

conformer	shape	relative energy (kJ/mol)
1	C1-O2-C3-C4 -179°; O2-C3-C4-N5 69°; C3-C4-N5-C6 83°; C4-N5-C6-O7 3°; C4-N5-C8-O9 83°; hydrogen bond O9-H···O2 1.88 Å	0.0
2	C1-O2-C3-C4 82°; O2-C3-C4-N5 67°; C3-C4-N5-C6 87°; C4-N5-C6-O7 3°; C4-N5-C8-O9 85°; hydrogen bond O9-H···O2 1.88 Å	7.0
3	C1-O2-C3-C4 -170°; O2-C3-C4-N5 65°; C3-C4-N5-C6 -86°; C4-N5-C6-O7 162°; C4-N5-C8-O9 -90°	9.9
4	C1-O2-C3-C4 -177°; O2-C3-C4-N5 65°; C3-C4-N5-C6 87°; C4-N5-C6-O7 -3°; C4-N5-C8-O9 -73°	19.4
5	C1-O2-C3-C4 79°; O2-C3-C4-N5 176°; C3-C4-N5-C6 96°; C4-N5-C6-O7 -166°; C4-N5-C8-O9 96°	21.5

## CN[C@@](C(C)=O)(N(CC#N)[C@@H]1CNC[C@H](Br)C1)[P@](C)COC

conformer	shape	relative energy (kJ/mol)
1	C1-N2-C3-C4 165°; N2-C3-C4-C5 153°; N2-C3-N7-C8 95°; C3-N7-C8-C9 106°; C3-N7-C11-C12 -143°; N7 on C11 equatorial; Br16 on C15 equatorial	0.0
2	C1-N2-C3-C4 172°; N2-C3-C4-C5 151°; N2-C3-N7-C8 -39°; C3-N7-C8-C9 -108°; C3-N7-C11-C12 -87°; N7 on C11 equatorial; Br16 on C15 equatorial	0.1
3	C1-N2-C3-C4 -178°; N2-C3-C4-C5 -15°; N2-C3-N7-C8 83°; C3-N7-C8-C9 116°; C3-N7-C11-C12 -145°; N7 on C11 equatorial; Br16 on C15 equatorial; hydrogen bond N2-H···O21 2.28 Å	5.8
4	C1-N2-C3-C4 179°; N2-C3-C4-C5 -7°; N2-C3-N7-C8 -50°; C3-N7-C8-C9 -65°; C3-N7-C11-C12 -130°; N7 on C11 equatorial; Br16 on C15 equatorial	9.3

## C=C(Cl)[C@@H]1CO1

conformer	shape	relative energy (kJ/mol)
1	C1-C2-C4-C5 73°	0.0
2	C1-C2-C4-C5 -35°	9.6